## Vibrations of C[S@](=O)/C=C\Br, C3H5BrOS (calculated, gas phase, harmonic)

Frequencies (harmonic, cm-1): 52, 106, 202, 226, 296, 333, 435, 500, 616, 675, 700, 809, 924, 953, 974, 1106, 1146, 1290, 1329, 1454, 1471, 1618, 3044, 3154, 3157, 3170, 3225
Zero-point energy: 47.1 kcal/mol
Entropy at 298.15 K (vibrations below 60 cm^-1 counted as 60): 368.3 J/(mol K)
Rotational constants (GHz): 4.617, 0.894, 0.842